Bonds broken and formed, computed (gas phase, 298.15 K, bond dissociation enthalpies in kcal/mol, ±0.5 kcal/mol)

COC(=O)CC=NCC(F)(F)F + C → CN=CCC(=O)OC + CC(F)(F)F; broken N-C in COC(=O)CC=NCC(F)(F)F 77.0, C-H in C 104.7; formed N-C in CN=CCC(=O)OC 75.2, C-H in CC(F)(F)F 106.1; ΔH 181.7 - 181.3 = 0.4 kcal/mol

FN1CCNCC1 + F → FF + C1CNCCN1; broken F-N in FN1CCNCC1 69.3, F-H in F 136.3; formed F-F in FF 38.3, N-H in C1CNCCN1 94.3; ΔH 205.6 - 132.6 = 73.0 kcal/mol

CC(=O)C1CCCC(C#N)O1 + C → CC#N + CC(=O)C1CCCCO1; broken C-C in CC(=O)C1CCCC(C#N)O1 114.8, C-H in C 104.7; formed C-C in CC#N 122.3, C-H in CC(=O)C1CCCCO1 96.5; ΔH 219.5 - 218.8 = 0.7 kcal/mol

Nc1ccc(C(=O)O)nc1 + ClCl → O=C(O)Cl + Nc1ccc(Cl)nc1; broken C-C in Nc1ccc(C(=O)O)nc1 105.2, Cl-Cl in ClCl 57.8; formed C-Cl in O=C(O)Cl 84.1, C-Cl in Nc1ccc(Cl)nc1 93.6; ΔH 163.0 - 177.7 = -14.7 kcal/mol